**Geometry of C[S@](=O)/C=C(\O)C[C@@H]1CO1, C6H10O3S (computed, isolated molecules, Å, at the energy minimum)**

20
C[S@](=O)/C=C(\O)C[C@@H]1CO1 C6H10O3S
C 3.2333 1.5187 -0.5152
S 2.1203 0.5881 -1.5741
O 1.2688 1.6208 -2.2576
C 1.1250 -0.1456 -0.3261
C -0.0712 0.3609 0.0301
O -0.6011 1.4890 -0.4585
C -0.9786 -0.3191 1.0065
C -2.1770 -0.9066 0.3108
C -2.8484 -2.0873 0.8443
O -1.9715 -2.1893 -0.2823
H 2.6397 2.1932 0.0973
H 3.7919 0.8188 0.1034
H 3.9073 2.0726 -1.1647
H 1.4628 -1.0957 0.0582
H -0.0295 1.7841 -1.2091
H -1.3126 0.4250 1.7326
H -0.4468 -1.1114 1.5303
H -2.7453 -0.2209 -0.3063
H -2.4728 -2.5389 1.7545
H -3.8943 -2.2566 0.6258

Rotational constants (GHz): 2.899, 0.525, 0.516